**Geometry and vibrations, calculated (gas phase, Å, at the energy minimum)**

**O=C(O)C/C(=C\B(O)O)C1CC1, C7H11BO4**

Vibrational wavenumbers, cm⁻¹: 23, 32, 55, 72, 115, 150, 183, 265, 293, 308, 330, 418, 485, 507, 515, 556, 570, 578, 651, 662, 683, 775, 818, 832, 841, 855, 899, 932, 948, 974, 1016, 1040, 1051, 1066, 1073, 1133, 1155, 1185, 1201, 1230, 1244, 1298, 1341, 1386, 1407, 1418, 1430, 1475, 1480, 1519, 1678, 1822, 3074, 3101, 3138, 3149, 3154, 3172, 3233, 3247, 3774, 3852, 3897
Zero-point energy: 483 kJ/mol
Entropy at 298.15 K (vibrations below 60 cm^-1 counted as 60): 466.3 J/(mol K)
Rotational constants (GHz): 1.110, 0.708, 0.493

23
C7H11BO4
H 2.3639 1.5061 -2.6961
H -2.3309 0.6164 -2.9977
B 2.3623 0.3618 -1.1424
H -1.4624 0.8997 2.3538
C -1.1990 -0.1317 2.5348
H -0.0546 1.7372 -0.6994
H 4.0522 -0.5452 -0.7603
O 3.6777 0.0675 -1.3921
C 1.6011 -0.2616 0.0576
H 0.4096 -1.5314 1.9910
O -1.9809 1.0929 -2.2347
H -1.4176 1.2142 0.2628
H -1.9757 -2.1418 1.9968
O -1.0569 -0.9244 -1.9330
H 2.1497 -0.9704 0.6752
C -1.7262 -1.1708 1.5986
C -1.2009 0.2114 -1.5712
C 0.3153 -0.0709 0.4090
O 1.7557 1.2285 -2.0075
H -1.0809 -0.3901 3.5755
C -0.2626 -0.8056 1.5553
H -2.3481 -0.8496 0.7767
C -0.5907 0.8576 -0.3527

**O=C(O)C/C(=C/Cl)C1CC1, C7H9ClO2**

Vibrational wavenumbers, cm⁻¹: 28, 58, 63, 133, 166, 249, 266, 288, 327, 420, 525, 561, 577, 651, 662, 742, 803, 810, 838, 862, 892, 921, 955, 987, 1059, 1082, 1092, 1136, 1158, 1208, 1211, 1226, 1247, 1309, 1342, 1409, 1420, 1457, 1478, 1516, 1674, 1821, 3056, 3104, 3146, 3159, 3171, 3215, 3232, 3259, 3771
Zero-point energy: 393 kJ/mol
Entropy at 298.15 K (vibrations below 60 cm^-1 counted as 60): 425.5 J/(mol K)
Rotational constants (GHz): 1.751, 0.706, 0.583

19
C7H9ClO2
C 0.3878 -1.4433 1.7395
C 0.3197 -0.1911 -1.8861
H -1.9493 -0.2010 -0.0605
C 0.6823 -0.9914 -0.6651
H -1.7531 -0.1179 1.6748
O 0.1024 2.0691 0.7552
H -0.1170 -1.3580 2.6891
H 2.5312 -0.3076 -1.6824
H 1.7321 0.9611 -0.6338
H -1.8714 3.1564 0.4757
O -2.1139 2.2219 0.4750
H 0.9894 -2.0117 -0.8473
H 0.3156 -0.7076 -2.8335
C 1.6329 0.0528 -1.2060
H -0.4362 0.5752 -1.7925
Cl 1.7628 -2.4828 1.7840
C -1.2385 0.0505 0.7271
C -0.0094 -0.8075 0.6351
C -0.9676 1.5328 0.6516

**O=C(O)C/C=C(/Br)C1CC1, C7H9BrO2**

Vibrational wavenumbers, cm⁻¹: 21, 44, 75, 77, 165, 207, 254, 284, 300, 363, 488, 530, 554, 638, 659, 689, 794, 830, 837, 868, 910, 930, 974, 998, 1062, 1093, 1103, 1128, 1146, 1158, 1209, 1225, 1236, 1303, 1340, 1403, 1421, 1463, 1473, 1513, 1705, 1819, 3065, 3115, 3145, 3152, 3155, 3190, 3236, 3250, 3770
Zero-point energy: 391 kJ/mol
Entropy at 298.15 K (vibrations below 60 cm^-1 counted as 60): 439.4 J/(mol K)
Rotational constants (GHz): 1.587, 0.484, 0.410

19
C7H9BrO2
H 2.2184 1.0065 0.7892
H 0.0528 1.8690 1.6960
C -0.5924 -1.4700 0.5198
O -0.0621 -1.9091 -1.7996
H -1.1258 -2.1845 1.1483
H -2.4697 -0.6496 -0.3049
H 1.3172 3.2755 0.1140
C 1.3773 1.0490 0.1137
C 0.0593 1.5346 0.6663
H 1.3431 0.2728 -0.6361
H 0.9907 -3.7642 -1.0139
H 0.4522 2.4902 -1.2867
C -1.2079 0.9292 0.2028
O 0.6262 -3.3459 -0.2238
C -1.5061 -0.3646 0.0946
Br -2.5522 2.1980 -0.2638
C -0.0080 -2.2313 -0.6434
C 0.8458 2.3921 -0.2862
H 0.2411 -1.0977 1.1138

**O=C(O)C/C=C(/C(F)F)C1CC1, C8H10F2O2**

Vibrational wavenumbers, cm⁻¹: 25, 38, 46, 86, 95, 155, 169, 200, 299, 316, 342, 368, 497, 519, 574, 617, 638, 656, 727, 744, 811, 834, 858, 903, 952, 965, 981, 1059, 1070, 1080, 1090, 1117, 1133, 1155, 1166, 1203, 1208, 1228, 1256, 1300, 1351, 1375, 1403, 1423, 1456, 1459, 1476, 1519, 1732, 1821, 3035, 3105, 3130, 3148, 3158, 3163, 3167, 3236, 3257, 3773
Zero-point energy: 453 kJ/mol
Entropy at 298.15 K (vibrations below 60 cm^-1 counted as 60): 464.5 J/(mol K)
Rotational constants (GHz): 1.451, 0.493, 0.403

22
C8H10F2O2
F -2.6828 -1.7001 0.6108
F -1.8441 -2.3004 -1.3087
H -1.5391 -0.1005 -2.5771
C -1.3173 0.5517 -0.4689
H 0.9378 -1.8105 0.7337
H -2.7196 1.1892 -2.0677
C -1.7714 0.7042 -1.8984
H 2.2963 0.2867 -0.2459
H -0.7917 2.5805 -1.2094
C 1.5800 0.2764 0.5815
C 0.5918 -0.8317 0.4228
H 0.3572 1.2724 -1.7399
C -0.6595 -0.7063 -0.0283
H 3.6492 1.0471 2.8680
H -1.9875 0.9795 0.2650
H 1.1067 1.2549 0.5881
H -1.0265 -2.7919 0.4356
C -0.6295 1.5280 -1.3845
C -1.5090 -1.9383 -0.0373
O 3.1378 1.2260 2.0690
C 2.3964 0.1243 1.8383
O 2.4247 -0.8412 2.5531

**O=C(O)C/C=C(\C(F)F)C1CC1, C8H10F2O2**

Vibrational wavenumbers, cm⁻¹: 35, 53, 68, 77, 107, 178, 203, 230, 312, 322, 355, 432, 478, 504, 536, 577, 649, 673, 693, 795, 816, 836, 856, 911, 923, 941, 981, 1047, 1055, 1084, 1098, 1108, 1139, 1151, 1165, 1195, 1206, 1233, 1259, 1317, 1355, 1374, 1401, 1416, 1443, 1467, 1472, 1516, 1723, 1817, 3078, 3110, 3119, 3146, 3156, 3175, 3177, 3236, 3249, 3774
Zero-point energy: 453 kJ/mol
Entropy at 298.15 K (vibrations below 60 cm^-1 counted as 60): 457.0 J/(mol K)
Rotational constants (GHz): 1.403, 0.635, 0.518

22
C8H10F2O2
C 1.1004 2.3945 -0.7630
H 1.0020 -1.0179 1.5447
O -1.6080 -0.8019 1.7106
H 1.6937 3.0166 -1.4148
F 0.4554 -2.4178 0.2459
H -2.6532 -0.7605 -1.2226
H -1.5107 -2.0687 -1.0923
H 2.4883 0.7067 -1.0296
C -2.1431 -1.2863 0.7490
C 1.5574 0.9833 -0.5552
C 0.5878 -0.1308 -0.3918
H 2.6779 2.3410 0.8139
C 1.0976 -1.2418 0.4837
F 2.4152 -1.4693 0.2184
H -3.3864 -2.2091 1.7893
H 1.0032 1.8966 1.3897
C 1.6888 1.9933 0.5607
C -1.7569 -1.0850 -0.6958
H -0.8966 0.7709 -1.4988
H 0.0399 2.5905 -0.7902
O -3.2050 -2.1100 0.8464
C -0.6478 -0.0941 -0.8984

**O=C(O)C/C=C(/CO)C1CC1, C8H12O3**

Vibrational wavenumbers, cm⁻¹: 20, 40, 74, 80, 110, 189, 222, 255, 297, 311, 342, 437, 466, 508, 543, 613, 642, 675, 760, 803, 828, 858, 902, 913, 927, 978, 994, 1060, 1076, 1095, 1116, 1126, 1134, 1156, 1172, 1211, 1220, 1226, 1258, 1305, 1340, 1383, 1405, 1413, 1441, 1465, 1472, 1500, 1514, 1733, 1816, 3017, 3061, 3070, 3113, 3136, 3143, 3149, 3178, 3231, 3244, 3772, 3832
Zero-point energy: 505 kJ/mol
Entropy at 298.15 K (vibrations below 60 cm^-1 counted as 60): 451.4 J/(mol K)
Rotational constants (GHz): 1.444, 0.714, 0.548

23
C8H12O3
H -1.6511 0.3150 2.6591
C 0.1171 -1.9309 -0.4812
C -0.6359 0.5077 2.3070
O -0.3395 1.8364 2.6813
H 0.5811 2.0024 2.4671
H 0.0155 -0.1995 2.8293
C -0.3441 1.2114 -0.0515
H -0.9418 1.8203 -2.0144
C -0.7994 -1.1960 0.4594
C 1.0652 1.1924 -2.1190
H 0.9686 -1.3898 -0.8664
H -0.2864 -3.1945 1.3092
C -0.3189 1.0611 -1.5380
H -0.7123 0.0972 -1.8576
H -0.3208 -2.6471 -1.1598
H 0.9981 -1.9237 1.5426
H 1.9458 1.2756 -3.7624
O 2.0937 1.2627 -1.5002
H -0.1921 2.2124 0.3313
O 1.0288 1.2063 -3.4690
C 0.1371 -2.2574 0.9827
C -0.5674 0.2304 0.8258
H -1.8414 -1.4924 0.4248